Geometry (computed, isolated molecules, Å, at the energy minimum)

COC(=O)/C=C\C=C/Oc1ccccc1, C12H12O3

Rotational constants (GHz): 2.910, 0.174, 0.168

27
COC(=O)/C=C\C=C/Oc1ccccc1
C 4.3770 0.1614 -1.3330
H -1.4590 1.3864 -0.4212
C 4.8922 -0.5544 0.9029
C -2.8020 -0.8759 0.5032
H -6.1757 1.2183 0.2800
C -1.4834 -0.6009 0.4898
O -3.7104 1.1255 -0.4738
H -7.0533 -0.3050 -0.0362
H -0.8172 -1.3584 0.8832
C 5.3137 -0.2194 -0.3813
H 0.9539 1.6882 -0.3133
H -6.0789 0.4665 -1.3190
H 3.1991 -0.7473 2.2298
C -6.1613 0.2711 -0.2529
O 1.3010 -0.1068 0.6625
C 2.6216 -0.1086 0.2767
H 6.3622 -0.2603 -0.6375
H 4.6931 0.4099 -2.3360
C -3.8555 0.0299 0.0172
C -0.8516 0.6033 0.0012
H -3.1466 -1.8212 0.8949
O -5.0672 -0.5343 0.1915
H 2.2909 0.4787 -1.7634
H 5.6139 -0.8549 1.6489
C 3.5470 -0.4983 1.2381
C 3.0224 0.2133 -1.0139
C 0.4742 0.7933 0.0616

COC(=O)/C=C\C=C\Oc1ccccc1, C12H12O3

Rotational constants (GHz): 2.621, 0.170, 0.164

27
COC(=O)/C=C\C=C\Oc1ccccc1
H 1.2198 2.4783 -0.8677
H -2.9030 4.5591 -2.6384
H 0.2061 1.4167 0.8972
H -0.1890 -5.9498 1.4998
C 0.8512 -1.0360 1.7057
C 1.1828 -2.2712 2.1294
C 0.3156 2.9468 -1.2289
O -1.0016 0.9731 -0.7282
C 0.3484 4.2355 -1.7560
C -0.1863 0.6067 0.2920
C -0.8913 2.2594 -1.2045
O 1.2310 -4.5836 2.1536
H 1.2207 -0.2042 2.2967
H -0.7700 5.8197 -2.6739
C 0.8903 -5.8455 1.5747
C -0.8041 4.8220 -2.2620
H 1.3230 -5.9345 0.5814
O 0.1262 -3.6260 0.4497
C -2.0515 2.8304 -1.7139
H -2.9704 2.2634 -1.6862
H 1.3035 -6.5932 2.2416
C 0.0546 -0.6847 0.5555
H -0.3493 -1.4601 -0.0766
C 0.7743 -3.5179 1.4650
H 1.7850 -2.3890 3.0176
C -2.0020 4.1119 -2.2436
H 1.2859 4.7726 -1.7802

C=Cc1ccc(C(=O)OC)cn1, C9H9NO2

Rotational constants (GHz): 3.022, 0.461, 0.401

21
C=Cc1ccc(C(=O)OC)cn1
C -1.6451 3.5252 1.7311
H 2.2849 0.7083 0.8415
H -1.1123 -3.3417 -2.1596
C -0.0634 1.9321 1.1082
H -1.8397 0.2713 -0.1880
C 0.6428 -1.7197 -0.8735
H 0.1299 -4.6295 -2.6618
C -0.0925 -3.6974 -2.1649
O -1.3550 2.2899 1.0672
H -1.0990 4.3400 1.2637
H 1.8937 -3.3524 -1.5751
C 1.7160 -1.0476 -0.2814
C -0.8208 -0.0897 -0.2066
C 0.1905 0.6490 0.4103
C 0.8720 -2.9935 -1.5670
O 0.7920 2.5852 1.6540
N -0.6116 -1.2418 -0.8341
C 1.4883 0.1521 0.3687
H 2.7092 -1.4703 -0.3362
H -2.7141 3.6668 1.6242
H -1.3658 3.4638 2.7793

N[C@@H](O)CC(=O)COC(F)(F)F, C5H8F3NO3

Rotational constants (GHz): 1.927, 0.385, 0.349

20
N[C@@H](O)CC(=O)COC(F)(F)F
N 0.9609 -2.2251 -2.1433
O -1.2820 0.2954 1.5069
H 0.2245 -1.3262 0.2225
F -1.5451 0.8774 3.6370
H -0.7156 2.2012 0.9043
H 0.0789 -2.1496 -2.6349
C -2.1489 0.6527 2.4664
H -0.6921 -0.4746 -0.9950
H 1.6527 -2.5103 -2.8233
H 1.7254 0.8310 -2.2338
C -0.2678 1.2610 1.2257
C 1.3194 -0.9499 -1.6028
H 2.3053 -1.0438 -1.1404
C 0.3022 -0.5552 -0.5456
F -2.8158 1.7687 2.1574
O 1.3763 0.0273 -2.6344
C 0.6251 0.7552 0.1102
H 0.3472 1.4399 2.1068
O 1.5667 1.4504 -0.2064
F -3.0174 -0.3256 2.6226